Bonds broken and formed (computed, gas phase, 298.15 K, bond dissociation enthalpies in kcal/mol, ±0.5 kcal/mol):

O=C(O)c1ccc(S)nn1 + CCl -> CC(=O)O + Sc1ccc(Cl)nn1; broken C-C in O=C(O)c1ccc(S)nn1 103.8, C-Cl in CCl 83.6; formed C-C in CC(=O)O 93.8, C-Cl in Sc1ccc(Cl)nn1 92.9; ΔH 187.4 - 186.7 = 0.7 kcal/mol

C=CCC1CC(=O)NC1=O + OO -> C=CO + O=C1CC(CO)C(=O)N1; broken C-C in C=CCC1CC(=O)NC1=O 101.6, O-O in OO 50.1; formed C-O in C=CO 109.7, C-O in O=C1CC(CO)C(=O)N1 96.3; ΔH 151.7 - 206.0 = -54.3 kcal/mol